Isomers, computed (isolated molecules, 298.15 K):

**C14H19FN4O (±1.3 kJ/mol)**

| isomer | enthalpy above the lowest of these (kJ/mol) |
| --- | --- |
| CCCCc1nc(/C(C)=N/O)cc(F)c1N(C)CC#N | 0 |
| CCCCc1nc(/C(C)=N\O)cc(F)c1N(C)CC#N | 11 |

**C9H18N2O (±2 kJ/mol)**

| isomer | enthalpy above the lowest of these (kJ/mol) |
| --- | --- |
| CN[C@]1(NC(C)=O)CC[C@@H](C)C1 | 0 |
| CN(C)[C@H]1CCCC[C@@H]1C(N)=O | 9 |
| CC(=O)N[C@H]1CCCCNCC1 | 39 |
| CN(CC1CCC1)C(=O)CCN | 114 |
| C[C@H]1CO[C@@H]2CCN(C)CN[C@H]12 | 132 |
| CO[C@H]1CN[C@H]2CCNCC[C@@H]21 | 146 |
| ON[C@H]1C[C@H]2CCCC[C@@H]2CN1 | 158 |
| CN(C)[C@H]1CC[C@H](N(C)C)C1=O | 164 |
| CN(C)CC(=O)N(C)CC1CC1 | 176 |
| NN[C@]12CCC[C@H]1CCOCC2 | 182 |
| CN(C)[C@H]1CN(C2CC2)CCO1 | 237 |
| C[C@H]1C[C@H]2C[C@H](N(C)CNO)[C@H]21 | 397 |

**C7H13NO2 (±1.9 kJ/mol)**

| isomer | enthalpy above the lowest of these (kJ/mol) |
| --- | --- |
| CCC/N=C/COC(C)=O | 0 |
| CC(=O)O[C@H]1C[C@@H]1N(C)C | 75 |

**C2H4ClNO3 (±1.4 kJ/mol)**

| isomer | enthalpy above the lowest of these (kJ/mol) |
| --- | --- |
| O=C(O)N(Cl)CO | 0 |
| O=C(O)[C@H](Cl)NO | 56 |
| CON(Cl)C(=O)O | 178 |
| O=[N+]([O-])[C@H](O)CCl | 199 |
| O=[N+]([O-])C[C@H](O)Cl | 200 |
| O=[N+]([O-])COCCl | 248 |
| C[C@H](Cl)O[N+](=O)[O-] | 307 |
| O=[N+]([O-])OCCCl | 323 |

**C8H13NO2 (±2 kJ/mol)**

| isomer | enthalpy above the lowest of these (kJ/mol) |
| --- | --- |
| C=CN1CC[C@H](CO)CC1=O | 0 |
| O=C1C[C@H](C2CC2)CN1CO | 22 |
| CN(C)[C@H]1CC[C@@H](C=O)C1=O | 63 |
| C=CC/C(COC(C)=O)=N\C | 66 |
| C=CCOC(=O)NCC1CC1 | 78 |

**C20H28O (±1.3 kJ/mol)**

| isomer | enthalpy above the lowest of these (kJ/mol) |
| --- | --- |
| O[C@H](c1ccccc1)[C@H]1CCC[C@@]23CCCC[C@@H]2CC[C@@H]13 | 0 |
| O[C@H](c1ccccc1)[C@H]1CCC[C@@]23CCCC[C@H]2CC[C@@H]13 | 6 |
| O[C@H](c1ccccc1)[C@@H]1CCC[C@]23CCCC[C@H]2CC[C@H]13 | 13 |
| O[C@H](c1ccccc1)[C@H]1CCC[C@]23CCCC[C@H]2CC[C@@H]13 | 40 |

**C4H7BrO2 (±1.4 kJ/mol)**

| isomer | enthalpy above the lowest of these (kJ/mol) |
| --- | --- |
| O=C(O)CCCBr | 0 |
| COC(=O)CCBr | 49 |

**C12H23NO (±3 kJ/mol)**

| isomer | enthalpy above the lowest of these (kJ/mol) |
| --- | --- |
| CC(C)(C)[C@H]1CC(=O)N(C(C)(C)C)C1 | 0 |
| CC(C)N1CC[C@H](C(C)(C)C)CC1=O | 9 |
| CC(C)[C@H]1CCN(C(C)(C)C)C(=O)C1 | 24 |
| CC[C@H]1C[C@H]2CCCC[C@@H]2O[C@@]1(C)N | 24 |
| OCC[C@H]1NCCC[C@H]2CCCC[C@@H]21 | 96 |
| CN(C)[C@H]1C[C@H](C(C)(C)C)CCC1=O | 103 |
| CN(C)[C@H]1CCC(=O)[C@@H](C(C)(C)C)C1 | 107 |
| CCO[C@H]1CCC[C@@H]2CNCCC[C@H]21 | 118 |